Geometry, computed (gas phase, Å, at the energy minimum)

15
C4H4F3N3O
O 0.749 0.284 0.865
F 0.856 1.697 -2.303
C -2.132 -1.714 0.175
N 2.569 1.737 0.361
C 0.642 1.069 -1.163
H -0.788 -1.425 1.709
N -1.175 -0.971 0.896
H 3.390 1.453 -0.148
N -0.451 0.252 -1.021
C -0.315 -0.164 0.199
C 1.405 1.124 -0.055
F -3.144 -2.034 1.006
F -1.623 -2.896 -0.266
H 2.510 2.739 0.423
H -2.494 -1.151 -0.678
SMILES: Nc1oc(NC(F)F)nc1F

28
C10H13FN2O2
H 2.676 -1.023 -2.115
C -0.737 1.763 2.676
H -0.047 4.643 1.548
C -0.492 1.373 1.377
N -1.001 -1.528 -0.878
C 1.594 -0.933 -2.018
C -0.647 0.012 0.933
H 1.127 -2.649 -3.267
H -1.025 -3.190 -2.060
C -0.573 -2.199 -2.052
H 1.593 -1.119 0.130
F -1.093 -1.513 -3.160
O -1.008 -0.880 1.703
O -0.575 3.084 2.827
H -1.148 -2.130 -0.081
H -1.498 1.503 4.529
C -0.144 2.590 0.680
H -0.644 0.500 -1.145
H 1.259 -0.220 -2.774
C 0.930 -2.281 -2.261
H 0.111 2.701 -0.359
C 1.227 -0.422 -0.630
H -1.328 0.086 3.542
H 1.322 -3.016 -1.553
C -0.208 3.583 1.585
N -1.053 1.032 3.762
C -0.301 -0.317 -0.504
H 1.683 0.549 -0.434
SMILES: Nc1occc1C(=O)[C@H]1CCC[C@H](F)N1

23
C6H10N4O3
N -1.110 0.538 -0.287
C -1.665 0.864 1.017
C -1.955 -0.359 1.877
H -2.575 1.439 0.856
N 3.065 0.200 -1.643
N -0.176 -0.041 -2.958
H -2.388 -0.012 2.817
N 0.455 -0.266 -3.997
O 1.939 -0.191 -3.613
H 0.734 0.086 2.147
O 0.286 -0.427 2.834
O 1.074 0.696 0.344
C 0.211 0.491 -0.522
H -1.723 0.328 -1.057
C 0.627 0.186 -1.879
H 2.971 0.478 -0.679
C 1.932 0.080 -2.332
H -2.697 -0.993 1.384
H -0.320 -1.622 1.257
C -0.712 -1.183 2.180
H -0.976 -2.004 2.844
H 3.949 0.203 -2.113
H -0.948 1.508 1.521
SMILES: Nc1onnc1C(=O)NCCCO